One bond to hydrogen stretched or pressed: calculated positions (Å) and forces (kcal/mol/Å, ±0.2); atoms in the order of the SMILES, hydrogens last

molecule	bond	relaxed length (Å)	length (Å)	force on H, away from its neighbour (kcal/mol/Å)	energy above the relaxed shape (kcal/mol)
CCCO/C=C\CC(C)=O	C7–H21	1.091	1.309	-90.7	12.1
C[Si](C)(C)C[C@H](Br)CCO	C8–H24	1.094	0.963	143.4	8.2
C=C[C@H](OC(=O)Cc1ccncc1)B(O)O	C7–H22	1.087	1.413	-106.1	23.4
O=CC[C@H](Cc1cccs1)C(=O)O	C3–H15	1.094	0.962	144.9	8.4
N#Cc1ccc([C@H]2COC(=O)[C@H]2Br)cc1	C4–H16	1.080	1.188	-64.9	3.9
COP(=O)(C/C=C\CBr)OC	C1–H12	1.083	1.300	-94.0	12.5

# CCCO/C=C\CC(C)=O

24
positions, forces
C 2.014 -1.501 -1.359 -0.4 -0.1 0.1
C 2.516 -0.077 -1.180 0.3 0.0 0.4
C 1.421 0.952 -1.327 -0.5 0.1 -0.7
O 0.457 0.729 -0.299 0.2 0.5 -0.9
C -0.624 1.549 -0.358 0.7 -0.6 -1.2
C -1.506 1.624 0.640 4.4 -2.8 2.5
C -1.395 0.833 1.911 72.0 -22.3 8.6
C -2.302 -0.384 1.831 5.2 -2.6 0.2
C -1.780 -1.554 1.039 0.0 0.0 -0.9
O -3.389 -0.397 2.365 0.6 1.6 0.3
H 2.827 -2.218 -1.266 0.2 -0.1 0.0
H 1.261 -1.743 -0.610 0.1 0.1 0.0
H 1.562 -1.632 -2.343 0.0 0.0 -0.1
H 3.285 0.150 -1.921 0.0 -0.1 0.0
H 2.976 0.042 -0.198 -0.1 0.0 -0.1
H 1.819 1.965 -1.236 0.1 0.1 0.1
H 0.933 0.857 -2.303 0.1 0.0 0.3
H -0.736 2.124 -1.270 0.0 0.0 0.2
H -2.366 2.262 0.503 0.0 0.1 0.9
H -1.710 1.429 2.765 3.6 -0.9 0.8
H -0.156 0.444 2.072 -85.9 27.0 -10.7
H -2.575 -2.271 0.864 -0.5 -0.3 -0.2
H -0.980 -2.030 1.608 0.0 0.2 0.1
H -1.345 -1.215 0.099 -0.1 0.0 0.4

# C[Si](C)(C)C[C@H](Br)CCO

27
positions, forces
C -1.896 1.659 -1.684 -0.4 -0.3 0.2
Si -0.166 1.418 -1.029 0.4 -0.2 0.2
C 0.855 0.412 -2.227 0.0 0.2 -0.1
C 0.617 3.099 -0.786 0.3 0.0 -0.6
C -0.152 0.568 0.662 0.1 -0.1 0.4
C -0.077 -0.947 0.692 -2.4 -2.0 -2.1
Br -1.670 -1.711 -0.189 0.1 0.1 -0.2
C 0.030 -1.517 2.095 -105.1 -61.8 -60.0
C 0.279 -3.007 2.143 -2.4 -2.0 -0.8
O 1.511 -3.254 1.475 0.2 0.6 0.0
H -2.382 0.708 -1.901 0.2 0.2 0.1
H -2.516 2.195 -0.963 0.1 0.0 0.0
H -1.871 2.248 -2.603 0.0 0.2 -0.2
H 0.913 0.913 -3.194 0.0 0.0 0.1
H 0.415 -0.574 -2.387 -0.1 -0.1 -0.1
H 1.874 0.272 -1.864 0.1 0.1 0.1
H 1.646 3.011 -0.432 0.0 0.0 0.0
H 0.634 3.660 -1.723 -0.1 -0.1 0.3
H 0.063 3.691 -0.057 -0.2 0.1 0.2
H 0.740 0.931 1.185 0.4 0.3 0.2
H -1.008 0.903 1.256 -0.4 0.1 0.1
H 0.743 -1.317 0.081 0.0 0.2 0.2
H -0.871 -1.274 2.661 -1.3 -1.3 -1.3
H 0.770 -1.072 2.521 110.3 66.2 63.4
H 0.335 -3.333 3.186 0.1 0.2 -0.2
H -0.539 -3.541 1.656 0.1 -0.3 0.2
H 1.617 -4.200 1.370 0.0 0.0 0.1

# C=C[C@H](OC(=O)Cc1ccncc1)B(O)O

28
positions, forces
C 0.896 1.947 0.482 -0.4 0.5 -0.7
C 0.213 2.431 -0.554 0.4 -0.9 1.2
C -0.825 1.708 -1.350 -0.1 0.5 -0.1
O -1.233 0.487 -0.682 -0.9 -1.9 1.3
C -0.542 -0.594 -1.037 4.5 -5.8 -6.0
O 0.312 -0.586 -1.894 -0.4 1.6 0.5
C -0.922 -1.797 -0.211 27.0 -70.7 -40.2
C -0.244 -1.701 1.132 1.9 -5.3 -4.5
C 1.067 -2.135 1.302 1.3 0.0 0.1
C 1.674 -1.971 2.540 0.9 0.5 0.4
N 1.075 -1.414 3.596 -0.7 0.0 0.2
C -0.183 -1.001 3.422 0.9 0.0 0.1
C -0.877 -1.118 2.225 -1.7 -0.2 -1.2
B -0.393 1.431 -2.874 -0.7 -0.7 -0.3
O -1.365 0.942 -3.693 0.1 0.2 0.0
O 0.770 1.886 -3.418 0.9 0.4 0.3
H 1.638 2.552 0.981 0.1 0.0 0.1
H 0.726 0.952 0.869 0.0 0.0 -0.1
H 0.409 3.443 -0.895 0.0 0.4 -0.3
H -1.737 2.308 -1.367 0.1 -0.2 0.0
H -2.002 -1.817 -0.089 0.5 -4.9 -2.6
H -0.496 -2.949 -0.909 -32.4 86.8 51.7
H 1.610 -2.587 0.483 -0.8 0.0 0.3
H 2.694 -2.302 2.694 -0.4 0.0 -0.2
H -0.658 -0.551 4.284 -0.1 0.0 -0.1
H -1.892 -0.752 2.145 0.1 -0.1 0.2
H -1.042 0.818 -4.588 0.0 0.0 0.3
H 1.427 2.108 -2.756 -0.3 -0.1 -0.4

# O=CC[C@H](Cc1cccs1)C(=O)O

23
positions, forces
O 2.690 0.022 2.231 0.2 0.5 0.1
C 1.837 0.865 2.095 0.7 -2.1 2.7
C 0.576 0.658 1.308 0.7 -92.0 101.1
C 0.460 -0.748 0.752 -0.3 -2.1 2.1
C -0.781 -0.915 -0.148 0.4 0.6 0.2
C -0.773 0.010 -1.323 0.1 0.1 0.5
C -1.615 1.058 -1.573 0.1 0.4 -0.4
C -1.299 1.756 -2.774 0.3 -0.2 -0.1
C -0.217 1.224 -3.412 -0.4 -0.2 0.5
S 0.416 -0.122 -2.561 0.3 0.2 -0.3
C 0.353 -1.743 1.882 -0.2 0.2 -0.3
O -0.108 -1.510 2.969 0.2 -0.2 -0.2
O 0.777 -2.965 1.514 0.0 -1.0 0.7
H 1.955 1.860 2.557 0.3 0.2 -0.3
H 0.561 1.305 0.596 -2.6 97.1 -107.5
H -0.271 0.889 1.959 0.5 -1.9 1.8
H 1.351 -0.997 0.176 -0.1 0.2 0.1
H -1.678 -0.712 0.439 -0.1 0.0 0.1
H -0.835 -1.953 -0.478 -0.1 -0.2 -0.1
H -2.433 1.317 -0.919 -0.3 0.0 0.3
H -1.849 2.607 -3.143 0.0 -0.1 0.1
H 0.239 1.545 -4.333 0.1 0.0 -0.2
H 0.647 -3.541 2.280 0.1 0.6 -0.7

# N#Cc1ccc([C@H]2COC(=O)[C@H]2Br)cc1

23
positions, forces
N -4.533 2.810 1.552 -0.3 0.3 0.3
C -3.611 2.216 1.180 0.3 -0.2 -0.2
C -2.473 1.478 0.712 -3.2 -1.0 1.1
C -2.495 0.081 0.726 -48.1 -29.4 20.7
C -1.396 -0.624 0.265 -2.5 -1.4 1.0
C -0.264 0.041 -0.210 0.1 0.8 -0.3
C 0.896 -0.763 -0.726 0.1 -0.4 0.0
C 2.160 0.005 -1.103 -0.3 0.0 -0.3
O 3.186 -0.996 -1.171 0.1 0.2 0.0
C 2.847 -2.072 -0.419 0.0 0.0 0.2
O 3.534 -3.039 -0.310 0.1 -0.3 0.0
C 1.480 -1.821 0.200 0.3 0.5 0.0
Br 1.782 -1.140 1.998 -0.2 -0.1 -0.1
C -0.256 1.433 -0.222 -0.6 0.3 0.4
C -1.353 2.154 0.237 1.6 -1.1 -0.6
H -3.454 -0.490 1.133 52.2 31.5 -22.2
H -1.419 -1.706 0.279 0.2 0.0 -0.1
H 0.570 -1.308 -1.619 -0.1 0.1 0.0
H 2.432 0.732 -0.337 0.3 0.0 0.1
H 2.105 0.488 -2.073 0.0 -0.1 0.0
H 0.914 -2.738 0.307 -0.2 -0.2 0.0
H 0.604 1.975 -0.588 0.2 0.1 -0.1
H -1.341 3.233 0.226 -0.3 0.5 0.1

# COP(=O)(C/C=C\CBr)OC

23
positions, forces
C 1.827 -2.399 -1.719 10.3 -80.4 4.7
O 0.737 -2.141 -0.821 4.0 -4.4 -3.0
P 0.387 -0.642 -0.486 -0.9 1.9 0.1
O 1.507 0.227 -0.119 0.2 -0.2 0.0
C -0.861 -0.854 0.785 -0.3 0.4 -0.5
C -1.629 0.418 1.013 0.7 0.0 0.1
C -1.228 1.431 1.787 0.6 -0.6 0.3
C 0.056 1.468 2.531 -0.9 0.4 0.0
Br -0.269 1.094 4.433 0.1 -0.1 -0.2
O -0.383 -0.168 -1.791 0.4 -0.4 0.4
C -0.346 1.211 -2.187 -0.1 0.5 -0.2
H 2.035 -3.682 -1.687 -14.4 92.9 -2.8
H 1.555 -2.093 -2.728 -0.1 -4.7 0.2
H 2.716 -1.863 -1.392 0.3 -4.7 0.9
H -1.528 -1.656 0.472 -0.2 -0.2 -0.1
H -0.344 -1.182 1.687 0.3 -0.2 0.5
H -2.576 0.507 0.498 -0.4 -0.1 -0.2
H -1.880 2.286 1.906 -0.2 0.3 0.0
H 0.777 0.736 2.191 0.2 -0.3 -0.1
H 0.507 2.453 2.516 0.1 0.1 0.1
H -1.182 1.742 -1.737 0.2 -0.3 -0.1
H -0.435 1.230 -3.268 -0.1 -0.1 0.2
H 0.591 1.666 -1.876 0.0 -0.1 0.0